Conformers (calculated, gas phase, atoms numbered as in the SMILES, hydrogens last, ±0.1 kcal/mol)

CNc1cc(CS(N)(=O)=O)cc(NC(C)=O)c1:

conformer,shape,energy above the lowest (kcal/mol)
1,C1-N2-C3-C4 166°; C4-C5-C6-S7 103°; C5-C6-S7-N8 -59°; C6-S7-N8-H25 -130°; C11-C12-N13-C14 -176°,0.00
2,C1-N2-C3-C4 166°; C4-C5-C6-S7 103°; C5-C6-S7-N8 -59°; C6-S7-N8-H25 -131°; C11-C12-N13-C14 179°,0.03
3,C1-N2-C3-C4 17°; C4-C5-C6-S7 104°; C5-C6-S7-N8 -58°; C6-S7-N8-H25 -132°; C11-C12-N13-C14 -175°,0.05
4,C1-N2-C3-C4 -166°; C4-C5-C6-S7 78°; C5-C6-S7-N8 58°; C6-S7-N8-H25 -104°; C11-C12-N13-C14 179°,0.37
5,C1-N2-C3-C4 15°; C4-C5-C6-S7 74°; C5-C6-S7-N8 53°; C6-S7-N8-H25 68°; C11-C12-N13-C14 8°,0.46

CNc1cc(Cl)c(C(N)=O)cc1C:

conformer,shape,energy above the lowest (kcal/mol)
1,C1-N2-C3-C4 -13°; C5-C7-C8-N9 -24°; C7-C8-N9-H19 13°,0.00
2,C1-N2-C3-C4 -13°; C5-C7-C8-N9 -138°; C7-C8-N9-H19 24°,2.51
3,C1-N2-C3-C4 118°; C5-C7-C8-N9 24°; C7-C8-N9-H19 -177°,4.33

CNc1cc(F)c(NN)cc1P(C)C:

conformer,shape,energy above the lowest (kcal/mol)
1,C1-N2-C3-C4 16°; C5-C7-N8-N9 -152°; C7-N8-N9-H21 32°; C10-C11-P12-C13 -4°,0.00
2,C1-N2-C3-C4 22°; C5-C7-N8-N9 155°; C7-N8-N9-H21 85°; C10-C11-P12-C13 -39°,0.44
3,C1-N2-C3-C4 -17°; C5-C7-N8-N9 -154°; C7-N8-N9-H21 -151°; C10-C11-P12-C13 -99°,0.47
4,C1-N2-C3-C4 -15°; C5-C7-N8-N9 -154°; C7-N8-N9-H21 32°; C10-C11-P12-C13 133°,3.20
5,C1-N2-C3-C4 97°; C5-C7-N8-N9 156°; C7-N8-N9-H21 84°; C10-C11-P12-C13 5°,3.68

CNc1cc(F)c(S)cc1C(C)=O:

conformer,shape,energy above the lowest (kcal/mol)
1,C1-N2-C3-C4 0°; C5-C7-S8-H19 47°; C9-C10-C11-C12 -2°; hydrogen bond N2-H···O13 1.84 Å,0.00
2,C1-N2-C3-C4 1°; C5-C7-S8-H19 177°; C9-C10-C11-C12 0°; hydrogen bond N2-H···O13 1.84 Å,1.11
3,C1-N2-C3-C4 12°; C5-C7-S8-H19 -2°; C9-C10-C11-C12 152°,8.43

CNc1cc(F)c2cnnnc2c1S(N)(=O)=O:

conformer,shape,energy above the lowest (kcal/mol)
1,C1-N2-C3-C4 -1°; C12-C13-S14-N15 51°; C13-S14-N15-H24 -59°; hydrogen bond N2-H···O16 1.83 Å; hydrogen bond N15-H···N11 2.16 Å,0.00
2,C1-N2-C3-C4 -1°; C12-C13-S14-N15 56°; C13-S14-N15-H24 147°; hydrogen bond N2-H···O16 1.85 Å,1.44

CNc1cc(F)ns1:

conformer,shape,energy above the lowest (kcal/mol)
1,C1-N2-C3-C4 14°,0.00
2,C1-N2-C3-C4 -166°,0.08

13
CNc1cc(F)ns1 conformer 1, 0.00 kcal/mol
C 0.8057 -0.3820 -1.8171
N -0.5136 -0.4193 -1.2182
C -0.6335 -0.1002 0.1050
C 0.2847 0.5033 0.9288
C -0.3068 0.6807 2.2017
F 0.3706 1.2446 3.1939
N -1.5202 0.2846 2.4201
S -2.0892 -0.3638 1.0023
H 0.7264 -0.6854 -2.8565
H 1.5159 -1.0362 -1.3045
H 1.1883 0.6366 -1.7891
H -1.1173 -1.1552 -1.5402
H 1.2890 0.7923 0.6738

13
CNc1cc(F)ns1 conformer 2, 0.08 kcal/mol
C 0.1840 0.7602 -2.0743
N 0.6998 0.7391 -0.7197
C 0.1081 -0.0815 0.2006
C 0.2373 -0.0842 1.5692
C -0.5267 -1.1495 2.0883
F -0.5776 -1.3827 3.3939
N -1.1968 -1.9239 1.2908
S -0.9431 -1.3781 -0.2524
H -0.8652 1.0637 -2.1217
H 0.7817 1.4448 -2.6682
H 0.2787 -0.2329 -2.5126
H 0.9916 1.6279 -0.3515
H 0.8280 0.5971 2.1578